Acidities of CC(C)(C=O)C[N+](=O)[O-] (computed, gas phase, 298.15 K, machine-learned potential, ±0.5 kcal/mol)

| ion formed | atom | deprotonation enthalpy (kcal/mol) |
| --- | --- | --- |
| CC(C)(C=O)[CH-][N+](=O)[O-] | C | 345.7 |